**Geometry, computed (gas phase, Å, at the energy minimum)**

C[C@]1(/C(C#N)=C/N)C[C@@H]([C@@H](O)[C@@H]2CNCN2)N1C#N, C12H18N6O

Rotational constants (GHz): 0.775, 0.205, 0.198

37
C[C@]1(/C(C#N)=C/N)C[C@@H]([C@@H](O)[C@@H]2CNCN2)N1C#N
C -0.6579 -0.1008 -0.6564
H -2.1193 -1.7632 -0.9953
C 0.2420 -2.8746 1.0721
H -1.9390 1.5183 -0.1632
H 1.0291 -4.0521 3.3022
C 0.2344 -2.9277 -1.4340
H -0.6511 0.0986 -1.7270
H -1.8965 -1.2812 0.7124
H -1.6336 3.9002 -1.7577
H 0.4368 3.7589 1.3077
H 1.0712 1.9138 -0.0339
N 0.6094 -0.7661 -0.2085
H -0.1338 0.4734 1.7049
H -0.2202 4.4366 -2.6939
N -1.0501 -5.0697 1.5100
H -1.2562 3.5932 0.8191
H -0.3512 -3.8462 -1.4138
H -0.0293 -2.3675 -2.3312
C -1.4213 -1.3743 -0.2603
N 2.7868 -0.3725 -1.3776
C 1.7653 -0.5701 -0.8584
C -0.2203 3.5964 0.4576
C -0.5363 3.9416 -1.7790
H 1.7111 -1.5785 1.8283
C 0.0663 2.2694 -0.2730
C -0.4799 -4.0815 1.2942
H 1.2908 -3.1901 -1.4815
N 0.0145 4.5891 -0.5914
N -0.0169 2.5828 -1.7144
H -0.4517 5.4629 -0.3835
C -0.0578 -2.1102 -0.1885
H 2.2616 -2.9275 3.6428
N 1.4019 -3.1271 3.1692
H 0.9211 2.5892 -2.0918
C -0.9332 1.1802 0.1001
O -0.9370 0.9636 1.4992
C 1.1499 -2.4873 1.9946

F/C=C/Oc1ccccc1, C8H7FO

Rotational constants (GHz): 4.371, 0.625, 0.555

17
F/C=C/Oc1ccccc1
H -1.2290 -0.8519 0.8432
C -1.6505 -1.8488 -2.3285
F -2.9183 -2.2295 -2.5476
H -2.1786 -0.1156 -1.2332
H -0.9076 -2.4996 -2.7603
H 1.8992 1.2157 -1.2111
C 1.8805 1.4414 0.9353
C -0.3724 -0.1947 0.8679
H 1.5959 1.4851 3.0660
O -0.1079 -0.2940 -1.5453
C -1.3983 -0.7351 -1.6557
C 1.4112 0.9678 -0.2799
H -0.3998 0.0245 2.9958
C 0.1073 0.2954 2.0808
C 0.2832 0.1539 -0.3058
H 2.7566 2.0736 0.9569
C 1.2284 1.1117 2.1216